**Computed conformers (isolated molecules, atoms numbered as in the SMILES, hydrogens last, ±0.004 eV)**

CC(C)N[C@@H](CO)C(=O)O

conformer  shape                                                                                                                                                         ΔE (eV)
1          C1-C2-N4-C5 161°; C2-N4-C5-C6 161°; N4-C5-C6-O7 -56°; C5-C6-O7-H22 43°; N4-C5-C8-O9 -16°; hydrogen bond O7-H···N4 2.22 Å                                      0.000
2          C1-C2-N4-C5 175°; C2-N4-C5-C6 105°; N4-C5-C6-O7 -172°; C5-C6-O7-H22 -51°; N4-C5-C8-O9 -170°; hydrogen bond O7-H···O9 1.98 Å; hydrogen bond O10-H···N4 1.86 Å  0.031
3          C1-C2-N4-C5 164°; C2-N4-C5-C6 151°; N4-C5-C6-O7 -61°; C5-C6-O7-H22 -180°; N4-C5-C8-O9 167°; hydrogen bond O10-H···N4 1.88 Å                                   0.059
4          C1-C2-N4-C5 160°; C2-N4-C5-C6 147°; N4-C5-C6-O7 54°; C5-C6-O7-H22 -62°; N4-C5-C8-O9 -5°                                                                       0.066
5          C1-C2-N4-C5 69°; C2-N4-C5-C6 105°; N4-C5-C6-O7 -172°; C5-C6-O7-H22 -50°; N4-C5-C8-O9 -170°; hydrogen bond O7-H···O9 1.98 Å; hydrogen bond O10-H···N4 1.86 Å   0.068

C#C[C@@H]1NO[C@@H]2[C@@H](C=O)[C@@H](F)CC[C@@H]21

conformer  shape                                                                                        ΔE (eV)
1          C6-C7-C8-O9 6°; O5 on C6 axial; C8 on C7 axial; F11 on C10 equatorial; C3 on C14 equatorial  0.000
2          C6-C7-C8-O9 3°; O5 on C6 axial; C8 on C7 axial; F11 on C10 equatorial; C3 on C14 equatorial  0.042
3          C6-C7-C8-O9 152°                                                                             0.097
4          C6-C7-C8-O9 164°                                                                             0.115

C#C[C@@H]1NO[C@@H]2[C@@H](C=O)[C@H](F)CC[C@@H]21

conformer  shape                                                                                   ΔE (eV)
1          C6-C7-C8-O9 96°                                                                         0.000
2          C6-C7-C8-O9 47°                                                                         0.008
3          C6-C7-C8-O9 97°                                                                         0.008
4          C6-C7-C8-O9 7°; O5 on C6 axial; C8 on C7 axial; F11 on C10 axial; C3 on C14 equatorial  0.012

C#C[C@@H]1NO[C@@H]2[C@H](C=O)[C@@H](F)CC[C@H]21

conformer  shape                                                                                           ΔE (eV)
1          C6-C7-C8-O9 -121°; O5 on C6 equatorial; C8 on C7 axial; F11 on C10 axial; C3 on C14 equatorial  0.000
2          C6-C7-C8-O9 -89°                                                                                0.165
3          C6-C7-C8-O9 -103°                                                                               0.241